## Acidities of C=CC(N)C(=O)OCS(C)(=O)=O, calculated (isolated molecules, 298.15 K, machine-learned potential, ±0.02 eV)

{"ion_formed": "C=C[C-](N)C(=O)OCS(C)(=O)=O", "atom": "C", "deprotonation_enthalpy_ev": 14.667}
{"ion_formed": "C=CC(N)C(=O)OCS([CH2-])(=O)=O", "atom": "C", "deprotonation_enthalpy_ev": 15.522}
{"ion_formed": "C=CC(N)C(=O)O[CH-]S(C)(=O)=O", "atom": "C", "deprotonation_enthalpy_ev": 15.595}
{"ion_formed": "C=CC([NH-])C(=O)OCS(C)(=O)=O", "atom": "N", "deprotonation_enthalpy_ev": 16.342}